# Geometry and vibrations of Nc1ccc([C@H]2NC(=O)[C@@H]2N)cc1, C9H11N3O, computed (gas phase, Å, at the energy minimum)

Harmonic vibrations (cm^-1): 30, 48, 70, 172, 175, 207, 231, 278, 304, 322, 371, 398, 416, 451, 507, 552, 580, 628, 647, 722, 735, 750, 798, 831, 832, 842, 876, 929, 956, 974, 978, 1007, 1034, 1093, 1144, 1153, 1170, 1196, 1199, 1223, 1243, 1283, 1307, 1317, 1355, 1370, 1397, 1431, 1477, 1561, 1635, 1658, 1669, 1676, 1848, 3050, 3100, 3168, 3171, 3184, 3188, 3509, 3569, 3596, 3618, 3671
Zero-point energy: 122.8 kcal/mol
Entropy at 298.15 K (vibrations below 60 cm^-1 counted as 60): 451.4 J/(mol K)
Rotational constants (GHz): 2.139, 0.397, 0.363

24
C9H11N3O
H -3.55 -1.09 -1.57
C 1.20 -0.41 0.31
H -0.82 2.17 -0.50
C 1.88 1.60 1.47
N -3.21 -1.10 -0.62
H -1.35 0.28 -1.83
H -3.76 -1.78 -0.11
C -0.81 -0.43 -1.21
H 0.38 -1.60 -2.74
N 2.78 2.28 2.30
H 2.87 -0.29 1.64
C 0.15 0.27 -0.31
C -1.24 -2.46 -1.59
N -0.28 -1.57 -1.98
C -1.81 -1.45 -0.58
C 0.84 2.29 0.85
C -0.01 1.63 -0.03
H 0.69 3.34 1.05
O -1.52 -3.58 -1.95
C 2.06 0.25 1.18
H 2.40 3.10 2.73
H 1.36 -1.46 0.09
H -1.52 -1.70 0.44
H 3.24 1.69 2.97